Relaxed molecules: calculated positions (Å); atoms in the order of the SMILES, hydrogens last

{"atoms": ["C", "C", "C", "C", "N", "N", "C", "C", "S", "C", "O", "O", "H", "H", "H", "H", "H", "H", "H", "H", "H", "H", "H", "H", "H", "H"],
 "positions": [[-1.06, -2.09, -1.37], [-1.69, -1.96, -0.21], [-1.41, -0.89, 0.82], [-0.88, -1.52, 2.12], [0.42, -2.17, 2.03], [-0.47, 0.11, 0.35], [-0.87, 1.11, -0.46], [-0.11, 1.91, -1.25], [1.59, 1.71, -1.44], [2.33, 2.87, -0.33], [1.96, 0.4, -0.95], [1.96, 2.1, -2.77], [-1.3, -2.9, -2.05], [-0.29, -1.39, -1.69], [-2.45, -2.68, 0.07], [-2.34, -0.38, 1.06], [-1.61, -2.26, 2.46], [-0.82, -0.74, 2.88], [1.16, -1.49, 1.89], [0.45, -2.82, 1.26], [0.48, -0.19, 0.21], [-1.94, 1.3, -0.45], [-0.55, 2.7, -1.83], [3.4, 2.76, -0.44], [2.02, 3.87, -0.61], [2.02, 2.64, 0.69]]}

Bonds of each atom but hydrogen, with their lengths:
C1: C2 1.33, H13 1.08, H14 1.09
C2: C1 1.33, C3 1.51, H15 1.08
C3: C2 1.51, C4 1.54, N6 1.45, H16 1.09
C4: C3 1.54, N5 1.46, H17 1.09, H18 1.09
N5: C4 1.46, H19 1.01, H20 1.01
N6: C3 1.45, C7 1.35, H21 1.01
C7: N6 1.35, C8 1.36, H22 1.09
C8: C7 1.36, S9 1.72, H23 1.07
S9: C8 1.72, C10 1.77, O11 1.45, O12 1.43
C10: S9 1.77, H24 1.08, H25 1.08, H26 1.09
O11: S9 1.45
O12: S9 1.43

Double bonds: C1=C2, C7=C8, S9=O11, S9=O12

SMILES: C=C[C@@H](CN)N/C=C\S(C)(=O)=O

---

{"atoms": ["C", "O", "C", "C", "C", "C", "C", "N", "C", "O", "C", "N", "C", "O", "C", "C", "H", "H", "H", "H", "H", "H", "H", "H", "H", "H", "H", "H", "H", "H", "H", "H"],
 "positions": [[-0.95, -0.25, 5.01], [-1.75, 0.53, 4.13], [-1.66, 0.24, 2.8], [-0.84, -0.75, 2.27], [-0.83, -0.96, 0.89], [-1.63, -0.21, 0.04], [-1.58, -0.43, -1.45], [-0.42, 0.18, -2.08], [0.74, -0.48, -2.22], [0.9, -1.65, -1.88], [1.88, 0.33, -2.85], [1.62, 1.76, -2.74], [3.22, -0.1, -2.25], [3.54, -1.44, -2.55], [-2.44, 0.78, 0.59], [-2.47, 1.0, 1.96], [-1.16, 0.13, 6.01], [-1.21, -1.3, 4.95], [0.11, -0.12, 4.79], [-0.21, -1.36, 2.9], [-0.19, -1.73, 0.47], [-1.54, -1.5, -1.67], [-2.47, -0.02, -1.92], [-0.4, 1.16, -2.31], [1.88, 0.06, -3.91], [2.17, 2.27, -3.42], [1.9, 2.1, -1.82], [4.0, 0.52, -2.67], [3.19, 0.07, -1.16], [2.77, -1.95, -2.28], [-3.08, 1.37, -0.05], [-3.1, 1.76, 2.4]]}

Bonds of each atom but hydrogen, with their lengths:
C1: O2 1.42, H17 1.09, H18 1.08, H19 1.09
O2: C1 1.42, C3 1.36
C3: O2 1.36, C4 1.39, C16 1.39
C4: C3 1.39, C5 1.40, H20 1.08
C5: C4 1.40, C6 1.39, H21 1.09
C6: C5 1.39, C7 1.51, C15 1.39
C7: C6 1.51, N8 1.45, H22 1.09, H23 1.09
N8: C7 1.45, C9 1.34, H24 1.01
C9: N8 1.34, O10 1.23, C11 1.53
O10: C9 1.23
C11: C9 1.53, N12 1.46, C13 1.53, H25 1.09
N12: C11 1.46, H26 1.01, H27 1.02
C13: C11 1.53, O14 1.41, H28 1.08, H29 1.10
O14: C13 1.41, H30 0.96
C15: C6 1.39, C16 1.39, H31 1.08
C16: C3 1.39, C15 1.39, H32 1.08

Double bond: C9=O10
Aromatic bonds: C3:C4, C3:C16, C4:C5, C5:C6, C6:C15, C15:C16

SMILES: COc1ccc(CNC(=O)[C@@H](N)CO)cc1

---

{"atoms": ["C", "C", "O", "C", "O", "C", "C", "F", "F", "H", "H", "H", "H", "H", "H"],
 "positions": [[-0.47, 2.64, -1.94], [-0.83, 1.72, -1.06], [0.05, 0.7, -0.75], [-0.37, -0.23, 0.13], [-1.44, -0.22, 0.67], [0.66, -1.31, 0.31], [0.6, -1.89, 1.7], [1.03, -0.97, 2.6], [1.45, -2.95, 1.78], [-1.15, 3.44, -2.18], [0.49, 2.6, -2.43], [-1.76, 1.69, -0.53], [1.66, -0.92, 0.12], [0.46, -2.1, -0.41], [-0.39, -2.21, 2.0]]}

Bonds of each atom but hydrogen, with their lengths:
C1: C2 1.32, H10 1.08, H11 1.08
C2: C1 1.32, O3 1.38, H12 1.07
O3: C2 1.38, C4 1.35
C4: O3 1.35, O5 1.20, C6 1.50
O5: C4 1.20
C6: C4 1.50, C7 1.51, H13 1.09, H14 1.09
C7: C6 1.51, F8 1.36, F9 1.36, H15 1.08
F8: C7 1.36
F9: C7 1.36

Double bonds: C1=C2, C4=O5

SMILES: C=COC(=O)CC(F)F